## Computed reaction thermochemistry (isolated molecules, 298.15 K, ±2 to 4 kJ/mol)

reaction: ΔH (kJ/mol) | Gibbs energy of reaction (kJ/mol)
OC1CCN(F)C1 + ClCl -> OC1CN(F)CC1Cl + Cl: -126.9 | -122.9
OC1CCN(F)C1 -> FN1C=CCC1 + O: 37.5 | -8.9
OC1CCN(F)C1 -> FN1CC=CC1 + O: 51.0 | 4.4
OC1CCN(F)C1 -> O=C1CCN(F)C1 + [H][H]: 57.3 | 21.7
OC1CCN(F)C1 + ClCl -> OC1CCN(F)C1Cl + Cl: -127.3 | -122.8
COc1ncc(C=O)cn1 + C -> C=O + COc1ncc(C)cn1: 48.0 | 39.9
COc1ncc(C=O)cn1 + [H][H] -> COc1ncc(CO)cn1: -60.3 | -25.5
COc1ncc(C=O)cn1 + ClCl -> COc1ncc(C=O)c(Cl)n1 + Cl: -124.0 | -122.1
COc1ncc(C=O)cn1 + O -> COc1ncc(C(O)O)cn1: -16.7 | 30.7
COc1ncc(C=O)cn1 + C#N -> COc1ncc(C(O)C#N)cn1: -33.1 | 11.9
COc1ncc(C=O)cn1 + NO -> COc1ncc(C=NO)cn1 + O: -53.7 | -48.3
COc1ncc(C=O)cn1 + O[N+](=O)[O-] -> COc1ncc(C=O)c([N+](=O)[O-])n1 + O: -96.4 | -91.6
COc1ncc(C=O)cn1 + CO -> COc1ncc(C(O)OC)cn1: -37.3 | 15.4
CC(=O)c1cnccc1C(N)=O + [H][H] -> CC(O)c1cnccc1C(N)=O: -69.2 | -28.7
CC(=O)c1cnccc1C(N)=O + ClCl -> CC(=O)c1cncc(Cl)c1C(N)=O + Cl: -105.9 | -102.8
CC(=O)c1cnccc1C(N)=O + CO -> COC(C)(O)c1cnccc1C(N)=O: -45.6 | 13.4
CC(=O)c1cnccc1C(N)=O + CN -> CN=C(C)c1cnccc1C(N)=O + O: -9.0 | -3.1
CC(=O)c1cnccc1C(N)=O + C#N -> CC(O)(C#N)c1cnccc1C(N)=O: -51.9 | 1.1
CC(=O)c1cnccc1C(N)=O + ClCl -> CC(=O)c1cnc(Cl)cc1C(N)=O + Cl: -125.5 | -122.1
CC(=O)c1cnccc1C(N)=O + O[N+](=O)[O-] -> CC(=O)c1cncc([N+](=O)[O-])c1C(N)=O + O: -95.5 | -88.5
CC(=O)c1cnccc1C(N)=O + O -> CC(O)(O)c1cnccc1C(N)=O: -31.0 | 23.1
C=C(C)CC(C)CC=O + O -> CC(CC=O)CC(C)(C)O: -48.8 | 4.7
C=C(C)CC(C)CC=O + [H][H] -> CC(C)CC(C)CC=O: -113.3 | -76.0
C=C(C)CC(C)CC=O + Cl -> CC(CC=O)CC(C)(C)Cl: -63.0 | -14.7
C=C(C)CC(C)CC=O + C -> C=CC + CCC(C)CC=O: 28.9 | 19.9
C=C(C)CC(C)CC=O + Br -> CC(CBr)CC(C)CC=O: -60.7 | -13.0
C=C(C)CC(C)CC=O + OO -> C=C(C)CC(C)CC(=O)O + O: -371.9 | -366.2
C=C(C)CC(C)CC=O + CO -> C=C(C)CC(C)CC(O)OC: -48.0 | 6.4
C=C(C)CC(C)CC=O + O -> CC(CO)CC(C)CC=O: -21.9 | 25.1
COCC(=O)OC(=O)CCc1ccccc1 + C -> CC(=O)OC(=O)CCc1ccccc1 + COC: 17.2 | 7.0
COCC(=O)OC(=O)CCc1ccccc1 + C -> CCOC + O=COC(=O)CCc1ccccc1: 27.2 | 12.3
COCC(=O)OC(=O)CCc1ccccc1 + O -> COCC(=O)O + O=C(O)CCc1ccccc1: -31.4 | -42.9
COCC(=O)OC(=O)CCc1ccccc1 + O[N+](=O)[O-] -> COCC(=O)OC(=O)CCc1ccc([N+](=O)[O-])cc1 + O: -126.3 | -119.7
COCC(=O)OC(=O)CCc1ccccc1 + ClCl -> O=C(CCc1ccccc1)OC(=O)COCCl + Cl: -122.7 | -123.2
COCC(=O)OC(=O)CCc1ccccc1 + ClCl -> COCC(=O)OC(=O)CCc1ccc(Cl)cc1 + Cl: -112.6 | -111.0
COCC(=O)OC(=O)CCc1ccccc1 + O[N+](=O)[O-] -> COCC(=O)OC(=O)CCc1ccccc1[N+](=O)[O-] + O: -107.1 | -100.4
COCC(=O)OC(=O)CCc1ccccc1 + ClCl -> COCC(=O)OC(=O)CCc1ccccc1Cl + Cl: -117.3 | -114.7